Distorted molecules, calculated positions (Å) and forces (kcal/mol/Å, ±0.2). Atoms in the order of the SMILES, hydrogens last

## C[S@@](=O)C(=O)CCC(=O)C1CC1

Energy above the relaxed shape: 230.5 kcal/mol

Positions:
C1 2.187 -2.458 -0.889
S2 1.611 -3.030 0.815
O3 2.621 -2.477 1.465
C4 0.053 -1.927 0.643
O5 -0.641 -2.309 -0.015
C6 0.192 -0.999 1.901
C7 -0.978 0.022 1.456
C8 -0.448 0.866 0.136
O9 0.642 0.529 -0.404
C10 -1.492 1.816 -0.382
C11 -0.667 3.047 -0.967
C12 -1.453 1.953 -1.778
H13 1.405 -2.523 -1.782
H14 3.088 -2.953 -1.446
H15 2.335 -1.273 -0.805
H16 1.116 -0.743 1.997
H17 -0.032 -1.454 2.665
H18 -1.679 -0.378 1.215
H19 -0.860 0.906 2.134
H20 -2.135 1.984 0.437
H21 -1.165 3.949 -0.667
H22 0.341 2.972 -1.269
H23 -1.082 1.321 -2.296
H24 -2.493 2.210 -2.248

Forces:
C1 -27.7 30.3 -90.7
S2 -175.1 -120.6 -224.5
O3 233.3 127.3 205.0
C4 430.4 138.1 396.8
O5 -405.6 -162.1 -352.0
C6 -149.4 87.8 -246.3
C7 445.0 248.5 103.9
C8 29.8 -85.9 -3.0
O9 -69.1 34.5 28.8
C10 120.5 -21.4 71.1
C11 -65.9 -46.8 -26.9
C12 -200.9 233.0 72.1
H13 22.9 -1.1 46.6
H14 -28.6 14.7 46.0
H15 0.1 -62.1 5.0
H16 127.2 58.3 -0.3
H17 -66.0 -118.0 178.1
H18 -350.1 -181.1 -92.9
H19 -37.4 -22.4 2.2
H20 -35.9 13.9 -4.7
H21 3.2 8.9 -15.4
H22 25.3 0.4 19.3
H23 128.3 -174.2 -138.5
H24 45.7 -0.2 20.2

Bond to hydrogen, length, relaxed length, force on H away from its neighbour:
C1–H13 1.189 1.089 -50.0
C1–H14 1.169 1.086 -50.2
C1–H15 1.197 1.087 -61.1
C6–H16 0.964 1.089 137.4
C6–H17 0.917 1.093 223.1
C7–H18 0.842 1.093 403.9
C7–H19 1.120 1.092 -20.3
C10–H20 1.055 1.079 20.5
C11–H21 1.073 1.079 1.7
C11–H22 1.055 1.079 18.6
C12–H23 0.897 1.080 255.7
C12–H24 1.170 1.078 -48.8

## C[C@@H](CCC=O)P(C)(C)=O

Energy above the relaxed shape: 6.0 kcal/mol

Positions:
C1 -1.831 0.724 -0.920
C2 -0.682 0.740 0.091
C3 -1.025 -0.077 1.349
C4 -1.158 -1.583 1.126
C5 0.130 -2.344 1.324
O6 1.013 -1.978 2.065
P7 0.857 0.177 -0.702
C8 2.192 0.641 0.355
C9 1.118 1.299 -2.088
O10 0.807 -1.249 -1.104
H11 -1.678 1.454 -1.714
H12 -2.769 0.967 -0.420
H13 -1.936 -0.256 -1.385
H14 -0.507 1.774 0.407
H15 -0.274 0.086 2.124
H16 -1.967 0.316 1.736
H17 -1.554 -1.826 0.142
H18 -1.855 -2.006 1.857
H19 0.206 -3.306 0.797
H20 2.167 1.638 0.704
H21 3.132 0.342 -0.033
H22 2.082 -0.026 1.342
H23 0.374 1.108 -2.858
H24 2.105 1.102 -2.506
H25 1.063 2.341 -1.775

Forces:
C1 0.4 -0.4 -1.0
C2 1.2 -0.3 1.9
C3 -0.2 0.1 1.0
C4 0.0 0.4 -0.3
C5 -0.1 -0.4 0.1
O6 0.3 0.1 0.1
P7 -5.8 5.9 -17.1
C8 -16.5 -61.5 78.7
C9 -5.3 -1.7 -4.9
O10 1.3 -0.1 2.8
H11 0.0 -0.2 0.3
H12 0.3 -0.1 0.1
H13 0.0 0.3 0.2
H14 0.0 0.0 0.0
H15 -0.3 0.0 -0.4
H16 0.2 -0.1 -0.1
H17 0.0 0.0 -0.1
H18 -0.1 -0.1 0.2
H19 0.0 0.1 -0.1
H20 1.0 27.1 -0.1
H21 20.0 -0.2 -14.7
H22 3.5 30.1 -46.3
H23 0.3 1.1 -1.4
H24 -0.3 -0.2 0.6
H25 0.0 0.0 0.4

Bond to hydrogen, length, relaxed length, force on H away from its neighbour:
C1–H11 1.089 1.089 -0.4
C1–H12 1.090 1.090 -0.2
C1–H13 1.090 1.090 -0.4
C2–H14 1.095 1.095 0.0
C3–H15 1.091 1.091 -0.5
C3–H16 1.092 1.092 -0.2
C4–H17 1.088 1.088 0.1
C4–H18 1.095 1.095 0.2
C5–H19 1.100 1.100 0.0
C8–H20 1.057 1.088 25.5
C8–H21 1.060 1.090 23.2
C8–H22 1.196 1.088 -55.3
C9–H23 1.088 1.088 0.6
C9–H24 1.090 1.090 -0.5
C9–H25 1.089 1.089 0.1

## C[C@@H](C(=O)O)[C@H]1CO1

Energy above the relaxed shape: 58.5 kcal/mol

Positions:
C1 1.380 0.536 0.639
C2 0.234 -0.199 -0.018
C3 -0.257 -1.330 0.823
O4 -1.077 -1.374 1.612
O5 0.679 -2.485 0.864
C6 -0.881 0.593 -0.339
C7 -0.979 1.382 -1.719
O8 -1.883 0.112 -1.377
H9 1.739 1.331 0.108
H10 1.019 0.935 1.562
H11 2.225 -0.159 0.913
H12 0.662 -0.730 -0.837
H13 0.243 -3.034 1.294
H14 -1.277 1.015 0.618
H15 -1.657 2.262 -1.722
H16 -0.258 0.985 -2.415

Forces:
C1 3.2 -57.8 53.7
C2 51.1 -66.4 -11.5
C3 141.2 -57.0 -16.9
O4 -112.6 13.2 68.7
O5 116.8 227.5 -172.3
C6 -86.4 80.6 -75.5
C7 -47.8 -75.9 86.2
O8 61.4 48.5 35.1
H9 18.7 41.6 -41.1
H10 -3.7 8.7 19.6
H11 -22.0 15.1 -11.3
H12 3.2 -2.3 -29.0
H13 -140.2 -185.0 147.3
H14 -10.4 1.1 -29.8
H15 27.0 -14.5 -12.2
H16 0.3 22.6 -10.9

Bond to hydrogen, length, relaxed length, force on H away from its neighbour:
C1–H9 1.021 1.088 60.3
C1–H10 1.068 1.089 21.4
C1–H11 1.128 1.088 -28.5
C2–H12 1.066 1.091 24.7
O5–H13 0.822 0.965 274.8
C6–H14 1.118 1.084 -21.4
C7–H15 1.111 1.082 -27.9
C7–H16 1.078 1.084 -1.1

## C#CCc1ccnc(C(F)F)n1

Energy above the relaxed shape: 11.3 kcal/mol

Positions:
C1 0.364 3.852 -1.103
C2 0.312 2.909 -0.289
C3 0.258 1.877 0.674
C4 0.019 0.501 0.079
C5 -0.089 0.259 -1.245
C6 -0.261 -1.042 -1.673
N7 -0.298 -2.027 -0.818
C8 -0.194 -1.762 0.430
C9 -0.200 -2.874 1.421
F10 1.039 -2.962 2.086
F11 -1.167 -2.693 2.393
N12 -0.021 -0.523 0.959
H13 0.471 4.613 -1.781
H14 1.122 1.851 1.295
H15 -0.592 2.062 1.353
H16 -0.087 1.096 -1.989
H17 -0.402 -1.277 -2.726
H18 -0.359 -3.808 0.910

Forces:
C1 -5.5 -97.4 82.5
C2 9.7 99.8 -80.9
C3 -38.7 -30.8 16.3
C4 13.5 -13.2 50.0
C5 -8.2 26.9 -68.1
C6 -2.8 22.4 -18.9
N7 -9.8 -58.3 -34.2
C8 16.2 64.0 59.7
C9 13.1 -10.5 35.2
F10 -36.1 6.5 -19.2
F11 22.6 -2.5 -22.9
N12 -3.8 -3.7 -7.3
H13 2.2 29.3 -25.9
H14 18.6 -2.0 9.6
H15 6.8 -1.1 -2.7
H16 2.3 -20.6 19.8
H17 3.1 0.2 4.9
H18 -3.2 -9.2 2.1

Bond to hydrogen, length, relaxed length, force on H away from its neighbour:
C1–H13 1.025 1.062 39.1
C3–H14 1.064 1.090 20.7
C3–H15 1.104 1.092 -7.1
C5–H16 1.120 1.079 -28.5
C6–H17 1.088 1.082 -5.2
C9–H18 1.076 1.087 7.5

## O=NO[C@@H]1CCC[C@@H](CO)C1

Energy above the relaxed shape: 11.7 kcal/mol

Positions:
O1 2.134 2.577 -2.866
N2 2.059 2.398 -1.657
O3 0.997 1.495 -1.389
C4 0.928 1.233 0.078
C5 1.845 0.109 0.361
C6 1.349 -1.222 -0.272
C7 -0.090 -1.465 0.166
C8 -0.965 -0.321 -0.191
C9 -2.411 -0.593 0.209
O10 -2.501 -0.746 1.628
C11 -0.509 0.976 0.433
H12 1.285 2.175 0.552
H13 2.915 0.329 0.096
H14 1.924 -0.035 1.496
H15 1.391 -1.152 -1.319
H16 2.046 -2.067 0.047
H17 -0.436 -2.405 -0.280
H18 -0.158 -1.625 1.271
H19 -1.027 -0.193 -1.301
H20 -2.781 -1.524 -0.325
H21 -3.076 0.233 -0.135
H22 -3.454 -0.906 1.843
H23 -1.111 1.795 0.090
H24 -0.571 0.867 1.479

Forces:
O1 -0.7 -8.0 73.3
N2 -14.7 -4.5 -72.1
O3 6.4 9.7 13.8
C4 15.4 45.9 -15.9
C5 39.2 -37.8 37.4
C6 24.1 -6.2 54.1
C7 17.2 -29.1 20.0
C8 -44.1 7.6 -25.2
C9 -20.9 -12.4 -15.1
O10 -32.6 -5.2 -0.9
C11 18.1 -11.1 -29.8
H12 -4.5 -14.0 -5.1
H13 -25.3 -0.1 -4.0
H14 -9.5 3.7 -30.6
H15 2.3 2.4 -34.6
H16 -22.2 23.7 -8.8
H17 -4.0 4.7 -0.8
H18 5.3 3.4 -16.5
H19 7.4 -2.3 15.3
H20 10.5 18.5 14.5
H21 11.1 -7.5 5.6
H22 34.1 5.6 -6.1
H23 -8.7 10.5 -0.2
H24 -3.7 2.6 31.7

Bond to hydrogen, length, relaxed length, force on H away from its neighbour:
C4–H12 1.113 1.091 -15.5
C5–H13 1.124 1.090 -23.2
C5–H14 1.147 1.094 -31.4
C6–H15 1.050 1.092 34.7
C6–H16 1.141 1.090 -33.6
C7–H17 1.096 1.092 -2.4
C7–H18 1.119 1.092 -17.1
C8–H19 1.119 1.095 -15.8
C9–H20 1.135 1.093 -25.4
C9–H21 1.115 1.093 -13.9
O10–H22 0.990 0.957 -35.1
C11–H23 1.073 1.091 13.0
C11–H24 1.053 1.092 31.4

## CP(C)N(C(=O)O)c1cccs1

Energy above the relaxed shape: 64.3 kcal/mol

Positions:
C1 2.598 0.401 0.795
P2 0.882 1.019 0.925
C3 0.563 0.714 2.699
N4 -0.055 0.121 0.054
C5 0.071 -1.600 0.520
O6 0.807 -2.038 1.374
O7 -0.760 -2.384 -0.196
C8 -0.907 0.109 -0.877
C9 -0.630 0.208 -2.208
C10 -1.748 0.661 -2.960
C11 -2.842 0.901 -2.178
S12 -2.530 0.576 -0.529
H13 2.899 0.387 -0.251
H14 3.238 1.115 1.317
H15 2.719 -0.587 1.234
H16 0.838 -0.292 3.005
H17 -0.490 0.895 2.909
H18 1.146 1.444 3.261
H19 -0.612 -3.275 0.139
H20 0.335 -0.039 -2.623
H21 -1.740 0.804 -4.029
H22 -3.812 1.251 -2.488

Forces:
C1 -2.8 -4.0 -1.9
P2 56.8 96.8 43.2
C3 -3.2 -4.3 -2.7
N4 61.8 -197.5 103.0
C5 12.1 9.0 13.1
O6 -17.4 23.8 -23.4
O7 5.3 25.4 0.2
C8 -84.9 56.8 -106.0
C9 -14.1 0.0 -20.5
C10 4.1 -6.2 -2.0
C11 -4.4 -0.4 1.4
S12 -14.4 4.6 -5.4
H13 0.1 -0.1 -0.2
H14 -1.2 -0.7 0.2
H15 1.9 -0.6 -0.6
H16 -0.7 -0.4 2.0
H17 -0.5 0.0 0.4
H18 0.1 -0.8 -1.4
H19 0.6 -3.1 1.3
H20 1.8 3.5 1.1
H21 -0.5 0.1 -0.7
H22 -0.6 -1.9 -1.1

Bond to hydrogen, length, relaxed length, force on H away from its neighbour:
C1–H13 1.089 1.089 0.2
C1–H14 1.092 1.092 -1.1
C1–H15 1.088 1.088 0.5
C3–H16 1.087 1.087 0.8
C3–H17 1.089 1.089 0.6
C3–H18 1.090 1.090 -1.2
O7–H19 0.963 0.963 3.4
C9–H20 1.079 1.079 0.4
C10–H21 1.079 1.079 0.7
C11–H22 1.077 1.077 0.2